Conformers, calculated (gas phase, atoms numbered as in the SMILES, hydrogens last, ±0.4 kJ/mol):

CC(=O)O[SiH2]CCC(=O)O

{"conformer": "1", "shape": "C1-C2-O4-Si5 177°; C2-O4-Si5-C6 64°; O4-Si5-C6-C7 -136°; Si5-C6-C7-C8 -54°; C6-C7-C8-O9 15°", "delta_e_kj_per_mol": 0.00}
{"conformer": "2", "shape": "C1-C2-O4-Si5 -175°; C2-O4-Si5-C6 70°; O4-Si5-C6-C7 -65°; Si5-C6-C7-C8 79°; C6-C7-C8-O9 4°", "delta_e_kj_per_mol": 3.00}
{"conformer": "3", "shape": "C1-C2-O4-Si5 -176°; C2-O4-Si5-C6 -62°; O4-Si5-C6-C7 -21°; Si5-C6-C7-C8 -56°; C6-C7-C8-O9 3°", "delta_e_kj_per_mol": 7.20}
{"conformer": "4", "shape": "C1-C2-O4-Si5 177°; C2-O4-Si5-C6 70°; O4-Si5-C6-C7 -81°; Si5-C6-C7-C8 -171°; C6-C7-C8-O9 4°", "delta_e_kj_per_mol": 9.28}
{"conformer": "5", "shape": "C1-C2-O4-Si5 179°; C2-O4-Si5-C6 180°; O4-Si5-C6-C7 -60°; Si5-C6-C7-C8 -179°; C6-C7-C8-O9 -1°", "delta_e_kj_per_mol": 10.85}

CC(=O)O[SiH2]Cc1ccc(C(F)(F)F)cc1

{"conformer": "1", "shape": "C1-C2-O4-Si5 176°; C2-O4-Si5-C6 -60°; O4-Si5-C6-C7 -39°; Si5-C6-C7-C8 96°; C9-C10-C11-F12 154°", "delta_e_kj_per_mol": 0.00}
{"conformer": "2", "shape": "C1-C2-O4-Si5 -176°; C2-O4-Si5-C6 59°; O4-Si5-C6-C7 42°; Si5-C6-C7-C8 82°; C9-C10-C11-F12 -151°", "delta_e_kj_per_mol": 0.10}
{"conformer": "3", "shape": "C1-C2-O4-Si5 178°; C2-O4-Si5-C6 -60°; O4-Si5-C6-C7 -40°; Si5-C6-C7-C8 97°; C9-C10-C11-F12 43°", "delta_e_kj_per_mol": 0.10}
{"conformer": "4", "shape": "C1-C2-O4-Si5 178°; C2-O4-Si5-C6 65°; O4-Si5-C6-C7 174°; Si5-C6-C7-C8 -91°; C9-C10-C11-F12 -89°", "delta_e_kj_per_mol": 3.49}
{"conformer": "5", "shape": "C1-C2-O4-Si5 178°; C2-O4-Si5-C6 -178°; O4-Si5-C6-C7 61°; Si5-C6-C7-C8 87°; C9-C10-C11-F12 90°", "delta_e_kj_per_mol": 6.06}

CC(=O)O[SiH2]Cc1cccs1

{"conformer": "1", "shape": "C1-C2-O4-Si5 173°; C2-O4-Si5-C6 -58°; O4-Si5-C6-C7 -37°; Si5-C6-C7-C8 97°", "delta_e_kj_per_mol": 0.00}
{"conformer": "2", "shape": "C1-C2-O4-Si5 -177°; C2-O4-Si5-C6 60°; O4-Si5-C6-C7 45°; Si5-C6-C7-C8 86°", "delta_e_kj_per_mol": 0.53}
{"conformer": "3", "shape": "C1-C2-O4-Si5 -175°; C2-O4-Si5-C6 60°; O4-Si5-C6-C7 48°; Si5-C6-C7-C8 88°", "delta_e_kj_per_mol": 0.62}
{"conformer": "4", "shape": "C1-C2-O4-Si5 179°; C2-O4-Si5-C6 64°; O4-Si5-C6-C7 172°; Si5-C6-C7-C8 85°", "delta_e_kj_per_mol": 3.17}
{"conformer": "5", "shape": "C1-C2-O4-Si5 -180°; C2-O4-Si5-C6 180°; O4-Si5-C6-C7 179°; Si5-C6-C7-C8 85°", "delta_e_kj_per_mol": 6.20}

CC(=O)[SiH2]CBr

{"conformer": "1", "shape": "C1-C2-Si4-C5 122°; C2-Si4-C5-Br6 -64°", "delta_e_kj_per_mol": 0.00}
{"conformer": "2", "shape": "C1-C2-Si4-C5 -180°; C2-Si4-C5-Br6 -180°", "delta_e_kj_per_mol": 1.13}
{"conformer": "3", "shape": "C1-C2-Si4-C5 -25°; C2-Si4-C5-Br6 -61°", "delta_e_kj_per_mol": 3.26}